One bond to hydrogen stretched or pressed: calculated positions (Å) and forces (eV/Å, ±0.009); atoms in the order of the SMILES, hydrogens last

molecule,bond,relaxed length (Å),length (Å),"force on H, away from its neighbour (eV/Å)",energy above the relaxed shape (eV)
C=C(C=O)CO/C=C/CCO,O11–H23,0.961,1.058,-3.485,0.188

C=C(C=O)CO/C=C/CCO

atom,x (Å),y (Å),z (Å),Fx (eV/Å),Fy (eV/Å),Fz (eV/Å)
C1,0.200,-0.655,-3.624,-0.028,0.006,0.014
C2,-0.769,-0.308,-2.772,0.024,-0.006,0.007
C3,-2.160,-0.256,-3.254,-0.053,0.014,0.020
O4,-3.099,0.044,-2.548,0.046,-0.013,-0.036
C5,-0.562,0.044,-1.335,-0.006,-0.008,-0.027
O6,0.810,-0.066,-1.025,0.018,0.013,0.017
C7,1.155,0.257,0.247,-0.008,-0.014,-0.034
C8,0.355,0.665,1.237,0.011,-0.004,0.038
C9,0.888,0.968,2.604,0.007,0.039,0.014
C10,0.443,-0.075,3.622,-0.045,-0.030,-0.154
O11,0.954,-1.359,3.317,-0.634,-0.696,-3.226
H12,-0.045,-0.892,-4.651,-0.004,-0.004,-0.009
H13,1.232,-0.708,-3.316,0.014,0.000,0.004
H14,-2.301,-0.513,-4.318,-0.001,0.000,0.011
H15,-1.154,-0.623,-0.701,-0.008,-0.008,0.007
H16,-0.918,1.061,-1.148,0.001,0.012,0.001
H17,2.223,0.157,0.385,0.003,-0.002,0.007
H18,-0.712,0.761,1.086,-0.014,0.004,-0.009
H19,0.543,1.951,2.933,-0.004,-0.009,-0.005
H20,1.979,0.992,2.584,-0.004,-0.003,-0.005
H21,0.824,0.175,4.610,0.024,-0.019,0.012
H22,-0.651,-0.096,3.676,-0.001,0.008,0.005
H23,0.743,-1.543,2.297,0.660,0.717,3.348